Tautomers (calculated, isolated molecules, 298.15 K, ±0.5 kcal/mol):

| tautomer A | tautomer B | ΔH (A to B) (kcal/mol) | ΔG (A to B) (kcal/mol) |
| --- | --- | --- | --- |
| CC(O)=NCC(N)CCl | CC(=O)NCC(N)CCl | -12.1 | -13.4 |
| C=C(O)NCC(N)CCl | CC(=O)NCC(N)CCl | -25.2 | -26.8 |
| CC(O)=NCC(N)CN(C)C | CC(=O)NCC(N)CN(C)C | -12.7 | -14.3 |
| C=C(O)NCC(N)CN(C)C | CC(=O)NCC(N)CN(C)C | -25.1 | -26.0 |
| C=C(O)NCC(N)COC(C)=O | CC(=O)NCC(N)COC(C)=O | -25.0 | -27.0 |
| C=C(O)NCC(N)COC(=C)O | CC(=O)NCC(N)COC(C)=O | -51.1 | -52.2 |
| C=C(O)OCC(N)CNC(C)=O | CC(=O)NCC(N)COC(C)=O | -23.2 | -25.5 |
| CC(=O)OCC(N)CN=C(C)O | CC(=O)NCC(N)COC(C)=O | -13.2 | -14.0 |